Computed enthalpies of isomers (isolated molecules, 298.15 K)

C7H6ClNO (±0.5 kcal/mol):

isomer	ΔH relative to the lowest isomer listed (kcal/mol)
O/N=C/c1ccc(Cl)cc1	34.0
O=C(Cl)Cc1ccncc1	0.0
O=C(CCl)c1ccncc1	8.5

C11H20OS (±0.2 kcal/mol):

isomer	ΔH relative to the lowest isomer listed (kcal/mol)
C1CC[C@H]2CCCSCC[C@@H]2OC1	0.0
C1CC[C@H]2CCCSCC[C@H]2OC1	0.4

C15H23ClN2O3S (±0.3 kcal/mol):

isomer	ΔH relative to the lowest isomer listed (kcal/mol)
CN(C)c1ccc(OC[C@H]2CC[C@H](Cl)CN2)c(S(C)(=O)=O)c1	0.6
CN(C)c1ccc(OC[C@H]2CC[C@@H](Cl)CN2)c(S(C)(=O)=O)c1	0.0

C7H10O5 (±0.2 kcal/mol):

isomer	ΔH relative to the lowest isomer listed (kcal/mol)
CC(=O)O/C=C\C(=O)OCCO	2.2
CC(=O)O/C=C/C(=O)OCCO	0.0